# Tautomers (computed, isolated molecules, 298.15 K, from a machine-learned potential, ±0.018 eV)

{"tautomer_a": "C=C(O)NCCCCN", "tautomer_b": "CC(=O)NCCCCN", "delta_h_a_to_b_ev": -1.134, "delta_g_a_to_b_ev": -1.103, "b_at_equilibrium": ">99"}
{"tautomer_a": "CC(O)=NCCCCN", "tautomer_b": "CC(=O)NCCCCN", "delta_h_a_to_b_ev": -0.603, "delta_g_a_to_b_ev": -0.595, "b_at_equilibrium": ">99"}
{"tautomer_a": "C=C(O)NCCCF", "tautomer_b": "CC(=O)NCCCF", "delta_h_a_to_b_ev": -1.093, "delta_g_a_to_b_ev": -1.131, "b_at_equilibrium": ">99"}
{"tautomer_a": "CC(O)=NCCCF", "tautomer_b": "CC(=O)NCCCF", "delta_h_a_to_b_ev": -0.563, "delta_g_a_to_b_ev": -0.635, "b_at_equilibrium": ">99"}
{"tautomer_a": "C=C(O)OCCCC=O", "tautomer_b": "CC(=O)OCCCC=O", "delta_h_a_to_b_ev": -1.175, "delta_g_a_to_b_ev": -1.182, "b_at_equilibrium": ">99"}
{"tautomer_a": "C=C(O)OCCC=CO", "tautomer_b": "CC(=O)OCCCC=O", "delta_h_a_to_b_ev": -1.436, "delta_g_a_to_b_ev": -1.469, "b_at_equilibrium": ">99"}
{"tautomer_a": "CC(=O)OCCC=CO", "tautomer_b": "CC(=O)OCCCC=O", "delta_h_a_to_b_ev": -0.400, "delta_g_a_to_b_ev": -0.374, "b_at_equilibrium": ">99"}
{"tautomer_a": "C=C(O)OCCCCF", "tautomer_b": "CC(=O)OCCCCF", "delta_h_a_to_b_ev": -1.164, "delta_g_a_to_b_ev": -1.184, "b_at_equilibrium": ">99"}
{"tautomer_a": "C=C(O)OCCCCN", "tautomer_b": "CC(=O)OCCCCN", "delta_h_a_to_b_ev": -1.024, "delta_g_a_to_b_ev": -1.136, "b_at_equilibrium": ">99"}
{"tautomer_a": "C=C(O)OCCCS", "tautomer_b": "CC(=O)OCCCS", "delta_h_a_to_b_ev": -1.111, "delta_g_a_to_b_ev": -1.134, "b_at_equilibrium": ">99"}
{"tautomer_a": "CC(C)(C)CCC=CO", "tautomer_b": "CC(C)(C)CCCC=O", "delta_h_a_to_b_ev": -0.388, "delta_g_a_to_b_ev": -0.375, "b_at_equilibrium": ">99"}
{"tautomer_a": "CC(C)CCC=C(O)O", "tautomer_b": "CC(C)CCCC(=O)O", "delta_h_a_to_b_ev": -1.141, "delta_g_a_to_b_ev": -1.111, "b_at_equilibrium": ">99"}